Bond dissociation enthalpies, computed (isolated molecules, 298.15 K, from a machine-learned potential, ±2 kJ/mol):

**CSC=CCC(=O)O**

| bond | radicals formed | bond dissociation enthalpy (kJ/mol) |
| --- | --- | --- |
| C-S | [CH3] + O=C(O)CC=C[S] | 281 |
| C-S | C[S] + [CH]=CCC(=O)O | 360 |
| C-C | [CH]=CSC + [CH2]C(=O)O | 409 |
| C-C | [CH2]C=CSC + O=[C]O | 314 |
| C-O | CSC=CC[C]=O + [OH] | 458 |
| C-H | [CH2]SC=CCC(=O)O + [H] | 394 |
| C-H | CS[C]=CCC(=O)O + [H] | 434 |
| C-H | CSC=[C]CC(=O)O + [H] | 461 |
| C-H | CSC=C[CH]C(=O)O + [H] | 327 |
| O-H | CSC=CCC([O])=O + [H] | 460 |

**C#Cc1cc2ccccc2cn1**

| bond | radicals formed | bond dissociation enthalpy (kJ/mol) |
| --- | --- | --- |
| C-C | [C]#C + [c]1cc2ccccc2cn1 | 564 |
| C-H | [C]#Cc1cc2ccccc2cn1 + [H] | 550 |
| C-H | C#Cc1[c]c2ccccc2cn1 + [H] | 478 |
| C-H | C#Cc1cc2[c]cccc2cn1 + [H] | 475 |
| C-H | C#Cc1cc2c[c]ccc2cn1 + [H] | 472 |
| C-H | C#Cc1cc2cc[c]cc2cn1 + [H] | 473 |
| C-H | C#Cc1cc2ccc[c]c2cn1 + [H] | 475 |
| C-H | C#Cc1cc2ccccc2[c]n1 + [H] | 444 |

**CC(C)(C)CC(N)CCc1ccccc1**

| bond | radicals formed | bond dissociation enthalpy (kJ/mol) |
| --- | --- | --- |
| C-C | [CH3] + C[C](C)CC(N)CCc1ccccc1 | 355 |
| C-C | C[C](C)C + [CH2]C(N)CCc1ccccc1 | 355 |
| C-C | [CH2]C(C)(C)C + N[CH]CCc1ccccc1 | 338 |
| C-N | CC(C)(C)C[CH]CCc1ccccc1 + [NH2] | 352 |
| C-C | CC(C)(C)C[CH]N + [CH2]Cc1ccccc1 | 341 |
| C-C | [CH2]C(N)CC(C)(C)C + [CH2]c1ccccc1 | 326 |
| C-C | [CH2]CC(N)CC(C)(C)C + [c]1ccccc1 | 431 |
| C-H | [CH2]C(C)(C)CC(N)CCc1ccccc1 + [H] | 426 |
| C-H | CC(C)(C)[CH]C(N)CCc1ccccc1 + [H] | 407 |
| C-H | CC(C)(C)C[C](N)CCc1ccccc1 + [H] | 379 |
| N-H | CC(C)(C)CC([NH])CCc1ccccc1 + [H] | 415 |
| C-H | CC(C)(C)CC(N)[CH]Cc1ccccc1 + [H] | 418 |
| C-H | CC(C)(C)CC(N)C[CH]c1ccccc1 + [H] | 372 |
| C-H | CC(C)(C)CC(N)CCc1[c]cccc1 + [H] | 470 |
| C-H | CC(C)(C)CC(N)CCc1c[c]ccc1 + [H] | 470 |
| C-H | CC(C)(C)CC(N)CCc1cc[c]cc1 + [H] | 472 |

**N#CCc1ccc(CO)s1**

| bond | radicals formed | bond dissociation enthalpy (kJ/mol) |
| --- | --- | --- |
| C-C | [C]#N + [CH2]c1ccc(CO)s1 | 431 |
| C-C | [CH2]C#N + OCc1cc[c]s1 | 411 |
| C-C | N#CCc1cc[c]s1 + [CH2]O | 434 |
| C-O | [CH2]c1ccc(CC#N)s1 + [OH] | 325 |
| C-H | N#C[CH]c1ccc(CO)s1 + [H] | 330 |
| C-H | N#CCc1[c]cc(CO)s1 + [H] | 484 |
| C-H | N#CCc1c[c]c(CO)s1 + [H] | 484 |
| C-H | N#CCc1ccc([CH]O)s1 + [H] | 345 |
| O-H | N#CCc1ccc(C[O])s1 + [H] | 445 |